## Computed bond strengths (gas phase, 298.15 K, some bonds left out, ±0.018 eV)

### CSSCC=O

{"bond": "C-H", "radicals_formed": "[CH2]SSCC=O + [H]", "bond_dissociation_enthalpy_ev": 4.162}
{"bond": "C-H", "radicals_formed": "CSSC[C]=O + [H]", "bond_dissociation_enthalpy_ev": 3.872}
{"bond": "C-H", "radicals_formed": "CSS[CH]C=O + [H]", "bond_dissociation_enthalpy_ev": 3.707}
{"bond": "C-C", "radicals_formed": "[CH2]SSC + [CH]=O", "bond_dissociation_enthalpy_ev": 3.347}
{"bond": "S-S", "radicals_formed": "C[S] + O=CC[S]", "bond_dissociation_enthalpy_ev": 2.821}
{"bond": "C-S", "radicals_formed": "[CH3] + O=CCS[S]", "bond_dissociation_enthalpy_ev": 2.622}
{"bond": "C-S", "radicals_formed": "CS[S] + [CH2]C=O", "bond_dissociation_enthalpy_ev": 2.223}

### CSSCCC#N

{"bond": "C-C", "radicals_formed": "[CH2]CSSC + [C]#N", "bond_dissociation_enthalpy_ev": 5.174}
{"bond": "C-H", "radicals_formed": "[CH2]SSCCC#N + [H]", "bond_dissociation_enthalpy_ev": 4.151}
{"bond": "C-H", "radicals_formed": "CSS[CH]CC#N + [H]", "bond_dissociation_enthalpy_ev": 4.118}
{"bond": "C-H", "radicals_formed": "CSSC[CH]C#N + [H]", "bond_dissociation_enthalpy_ev": 3.996}
{"bond": "C-C", "radicals_formed": "[CH2]SSC + [CH2]C#N", "bond_dissociation_enthalpy_ev": 3.355}
{"bond": "S-S", "radicals_formed": "C[S] + N#CCC[S]", "bond_dissociation_enthalpy_ev": 2.844}
{"bond": "C-S", "radicals_formed": "[CH3] + N#CCCS[S]", "bond_dissociation_enthalpy_ev": 2.595}
{"bond": "C-S", "radicals_formed": "CS[S] + [CH2]CC#N", "bond_dissociation_enthalpy_ev": 2.590}

### CSSCCN

{"bond": "N-H", "radicals_formed": "CSSCC[NH] + [H]", "bond_dissociation_enthalpy_ev": 4.355}
{"bond": "C-H", "radicals_formed": "CSS[CH]CN + [H]", "bond_dissociation_enthalpy_ev": 4.133}
{"bond": "C-H", "radicals_formed": "[CH2]SSCCN + [H]", "bond_dissociation_enthalpy_ev": 4.130}
{"bond": "C-H", "radicals_formed": "CSSC[CH]N + [H]", "bond_dissociation_enthalpy_ev": 3.925}
{"bond": "C-N", "radicals_formed": "[CH2]CSSC + [NH2]", "bond_dissociation_enthalpy_ev": 3.704}
{"bond": "C-C", "radicals_formed": "[CH2]SSC + [CH2]N", "bond_dissociation_enthalpy_ev": 3.377}
{"bond": "S-S", "radicals_formed": "C[S] + NCC[S]", "bond_dissociation_enthalpy_ev": 2.809}
{"bond": "C-S", "radicals_formed": "CS[S] + [CH2]CN", "bond_dissociation_enthalpy_ev": 2.615}
{"bond": "C-S", "radicals_formed": "[CH3] + NCCS[S]", "bond_dissociation_enthalpy_ev": 2.547}

### CSSCF

{"bond": "C-F", "radicals_formed": "[CH2]SSC + [F]", "bond_dissociation_enthalpy_ev": 4.606}
{"bond": "C-H", "radicals_formed": "CSS[CH]F + [H]", "bond_dissociation_enthalpy_ev": 4.195}
{"bond": "C-H", "radicals_formed": "[CH2]SSCF + [H]", "bond_dissociation_enthalpy_ev": 4.173}
{"bond": "S-S", "radicals_formed": "C[S] + FC[S]", "bond_dissociation_enthalpy_ev": 2.799}
{"bond": "C-S", "radicals_formed": "[CH3] + FCS[S]", "bond_dissociation_enthalpy_ev": 2.709}
{"bond": "C-S", "radicals_formed": "CS[S] + [CH2]F", "bond_dissociation_enthalpy_ev": 2.607}

### CSSCO

{"bond": "C-H", "radicals_formed": "[CH2]SSCO + [H]", "bond_dissociation_enthalpy_ev": 4.120}
{"bond": "C-H", "radicals_formed": "CSS[CH]O + [H]", "bond_dissociation_enthalpy_ev": 3.932}
{"bond": "C-O", "radicals_formed": "[CH2]SSC + [OH]", "bond_dissociation_enthalpy_ev": 3.879}
{"bond": "S-S", "radicals_formed": "C[S] + OC[S]", "bond_dissociation_enthalpy_ev": 2.806}
{"bond": "C-S", "radicals_formed": "[CH3] + OCS[S]", "bond_dissociation_enthalpy_ev": 2.559}
{"bond": "C-S", "radicals_formed": "CS[S] + [CH2]O", "bond_dissociation_enthalpy_ev": 2.464}

### CSSCOC(C)=O

{"bond": "C-H", "radicals_formed": "[CH2]C(=O)OCSSC + [H]", "bond_dissociation_enthalpy_ev": 4.272}
{"bond": "C-H", "radicals_formed": "[CH2]SSCOC(C)=O + [H]", "bond_dissociation_enthalpy_ev": 4.166}
{"bond": "C-H", "radicals_formed": "CSS[CH]OC(C)=O + [H]", "bond_dissociation_enthalpy_ev": 4.127}
{"bond": "C-C", "radicals_formed": "CSSCO[C]=O + [CH3]", "bond_dissociation_enthalpy_ev": 4.104}
{"bond": "C-O", "radicals_formed": "[CH2]SSC + CC([O])=O", "bond_dissociation_enthalpy_ev": 3.577}
{"bond": "S-S", "radicals_formed": "C[S] + CC(=O)OC[S]", "bond_dissociation_enthalpy_ev": 2.796}
{"bond": "C-S", "radicals_formed": "[CH3] + CC(=O)OCS[S]", "bond_dissociation_enthalpy_ev": 2.649}
{"bond": "C-S", "radicals_formed": "CS[S] + [CH2]OC(C)=O", "bond_dissociation_enthalpy_ev": 2.508}

### CSSCOC(F)(F)F

{"bond": "C-F", "radicals_formed": "CSSCO[C](F)F + [F]", "bond_dissociation_enthalpy_ev": 5.507}
{"bond": "C-H", "radicals_formed": "[CH2]SSCOC(F)(F)F + [H]", "bond_dissociation_enthalpy_ev": 4.179}
{"bond": "C-H", "radicals_formed": "CSS[CH]OC(F)(F)F + [H]", "bond_dissociation_enthalpy_ev": 4.136}
{"bond": "C-O", "radicals_formed": "[CH2]SSC + [O]C(F)(F)F", "bond_dissociation_enthalpy_ev": 3.948}
{"bond": "S-S", "radicals_formed": "C[S] + FC(F)(F)OC[S]", "bond_dissociation_enthalpy_ev": 2.827}
{"bond": "C-S", "radicals_formed": "[CH3] + FC(F)(F)OCS[S]", "bond_dissociation_enthalpy_ev": 2.696}
{"bond": "C-S", "radicals_formed": "CS[S] + [CH2]OC(F)(F)F", "bond_dissociation_enthalpy_ev": 2.505}